## Computed enthalpies of homolysis (gas phase, 298.15 K, ±2 kJ/mol)

### COc1cncc(-c2ccccc2)c1

| bond | radicals formed | enthalpy of homolysis (kJ/mol) |
| --- | --- | --- |
| C-C | COc1c[c]cnc1 + [c]1ccccc1 (phenyl radical) | 493.3 |
| C-H | COc1cncc(-c2cc[c]cc2)c1 + [H] (hydrogen atom) | 473.0 |
| C-H | COc1cncc(-c2c[c]ccc2)c1 + [H] (hydrogen atom) | 471.6 |
| C-H | COc1cncc(-c2[c]cccc2)c1 + [H] (hydrogen atom) | 471.3 |
| C-H | COc1[c]c(-c2ccccc2)cnc1 + [H] (hydrogen atom) | 469.4 |
| C-H | COc1cn[c]c(-c2ccccc2)c1 + [H] (hydrogen atom) | 449.1 |
| C-H | COc1[c]ncc(-c2ccccc2)c1 + [H] (hydrogen atom) | 443.0 |
| C-O | C[O] (methoxy radical) + [c]1cncc(-c2ccccc2)c1 | 424.5 |
| C-H | [CH2]Oc1cncc(-c2ccccc2)c1 + [H] (hydrogen atom) | 409.4 |
| C-O | [CH3] (methyl radical) + [O]c1cncc(-c2ccccc2)c1 | 275.0 |

### COc1cncc(C(C)=O)c1

| bond | radicals formed | enthalpy of homolysis (kJ/mol) |
| --- | --- | --- |
| C-H | COc1[c]c(C(C)=O)cnc1 + [H] (hydrogen atom) | 472.5 |
| C-H | COc1cn[c]c(C(C)=O)c1 + [H] (hydrogen atom) | 450.2 |
| C-H | COc1[c]ncc(C(C)=O)c1 + [H] (hydrogen atom) | 446.7 |
| C-O | C[O] (methoxy radical) + CC(=O)c1c[c]cnc1 | 428.6 |
| C-H | [CH2]Oc1cncc(C(C)=O)c1 + [H] (hydrogen atom) | 412.0 |
| C-C | COc1c[c]cnc1 + C[C]=O (acetyl radical) | 410.9 |
| C-H | [CH2]C(=O)c1cncc(OC)c1 + [H] (hydrogen atom) | 404.2 |
| C-C | COc1cncc([C]=O)c1 + [CH3] (methyl radical) | 359.4 |
| C-O | [CH3] (methyl radical) + CC(=O)c1cncc([O])c1 | 284.2 |

### COc1cncc(C2CC2)c1

| bond | radicals formed | enthalpy of homolysis (kJ/mol) |
| --- | --- | --- |
| C-C | COc1c[c]cnc1 + [CH]1CC1 | 471.7 |
| C-H | COc1[c]c(C2CC2)cnc1 + [H] (hydrogen atom) | 467.3 |
| C-H | COc1cncc(C2[CH]C2)c1 + [H] (hydrogen atom) | 454.2 |
| C-H | COc1cn[c]c(C2CC2)c1 + [H] (hydrogen atom) | 446.5 |
| C-H | COc1[c]ncc(C2CC2)c1 + [H] (hydrogen atom) | 442.3 |
| C-O | C[O] (methoxy radical) + [c]1cncc(C2CC2)c1 | 423.6 |
| C-H | COc1cncc([C]2CC2)c1 + [H] (hydrogen atom) | 408.7 |
| C-H | [CH2]Oc1cncc(C2CC2)c1 + [H] (hydrogen atom) | 408.5 |
| C-O | [CH3] (methyl radical) + [O]c1cncc(C2CC2)c1 | 272.4 |

### COc1cncc(CN)c1

| bond | radicals formed | enthalpy of homolysis (kJ/mol) |
| --- | --- | --- |
| C-H | COc1[c]c(CN)cnc1 + [H] (hydrogen atom) | 471.0 |
| C-H | COc1cn[c]c(CN)c1 + [H] (hydrogen atom) | 451.5 |
| C-H | COc1[c]ncc(CN)c1 + [H] (hydrogen atom) | 443.9 |
| C-O | C[O] (methoxy radical) + NCc1c[c]cnc1 | 424.9 |
| N-H | COc1cncc(C[NH])c1 + [H] (hydrogen atom) | 419.0 |
| C-H | [CH2]Oc1cncc(CN)c1 + [H] (hydrogen atom) | 409.5 |
| C-C | COc1c[c]cnc1 + [CH2]N | 401.0 |
| C-H | COc1cncc([CH]N)c1 + [H] (hydrogen atom) | 336.3 |
| C-N | [CH2]c1cncc(OC)c1 + [NH2] (amino radical) | 307.9 |
| C-O | [CH3] (methyl radical) + NCc1cncc([O])c1 | 274.9 |

### COc1cncc(N(C)C)c1

| bond | radicals formed | enthalpy of homolysis (kJ/mol) |
| --- | --- | --- |
| C-H | COc1[c]c(N(C)C)cnc1 + [H] (hydrogen atom) | 466.0 |
| C-H | COc1[c]ncc(N(C)C)c1 + [H] (hydrogen atom) | 445.7 |
| C-H | COc1cn[c]c(N(C)C)c1 + [H] (hydrogen atom) | 439.0 |
| C-O | C[O] (methoxy radical) + CN(C)c1c[c]cnc1 | 423.1 |
| C-H | [CH2]Oc1cncc(N(C)C)c1 + [H] (hydrogen atom) | 408.9 |
| C-N | COc1c[c]cnc1 + C[N]C | 395.5 |
| C-H | [CH2]N(C)c1cncc(OC)c1 + [H] (hydrogen atom) | 377.6 |
| C-N | C[N]c1cncc(OC)c1 + [CH3] (methyl radical) | 290.7 |
| C-O | [CH3] (methyl radical) + CN(C)c1cncc([O])c1 | 268.8 |

### COc1cncc(NC(C)=O)c1

| bond | radicals formed | enthalpy of homolysis (kJ/mol) |
| --- | --- | --- |
| C-H | COc1[c]c(NC(C)=O)cnc1 + [H] (hydrogen atom) | 471.0 |
| C-N | COc1c[c]cnc1 + CC([NH])=O | 461.7 |
| C-H | COc1[c]ncc(NC(C)=O)c1 + [H] (hydrogen atom) | 450.1 |
| C-H | COc1cn[c]c(NC(C)=O)c1 + [H] (hydrogen atom) | 448.5 |
| C-O | C[O] (methoxy radical) + CC(=O)Nc1c[c]cnc1 | 427.6 |
| C-H | [CH2]C(=O)Nc1cncc(OC)c1 + [H] (hydrogen atom) | 413.3 |
| C-H | [CH2]Oc1cncc(NC(C)=O)c1 + [H] (hydrogen atom) | 410.9 |
| N-H | COc1cncc([N]C(C)=O)c1 + [H] (hydrogen atom) | 403.3 |
| C-C | COc1cncc(N[C]=O)c1 + [CH3] (methyl radical) | 370.4 |
| C-N | COc1cncc([NH])c1 + C[C]=O (acetyl radical) | 348.2 |
| C-O | [CH3] (methyl radical) + CC(=O)Nc1cncc([O])c1 | 279.6 |

### COc1cncc(O)c1

| bond | radicals formed | enthalpy of homolysis (kJ/mol) |
| --- | --- | --- |
| C-H | COc1[c]c(O)cnc1 + [H] (hydrogen atom) | 477.5 |
| C-O | COc1c[c]cnc1 + [OH] (hydroxyl radical) | 464.7 |
| C-H | COc1cn[c]c(O)c1 + [H] (hydrogen atom) | 447.6 |
| C-H | COc1[c]ncc(O)c1 + [H] (hydrogen atom) | 447.1 |
| C-O | C[O] (methoxy radical) + Oc1c[c]cnc1 | 425.0 |
| C-H | [CH2]Oc1cncc(O)c1 + [H] (hydrogen atom) | 410.1 |
| O-H | COc1cncc([O])c1 + [H] (hydrogen atom) | 362.1 |
| C-O | [CH3] (methyl radical) + [O]c1cncc(O)c1 | 272.7 |

### COc1cncc(OC(C)=O)c1

| bond | radicals formed | enthalpy of homolysis (kJ/mol) |
| --- | --- | --- |
| C-H | COc1[c]c(OC(C)=O)cnc1 + [H] (hydrogen atom) | 470.7 |
| C-H | COc1cn[c]c(OC(C)=O)c1 + [H] (hydrogen atom) | 456.2 |
| C-H | COc1[c]ncc(OC(C)=O)c1 + [H] (hydrogen atom) | 447.3 |
| C-O | C[O] (methoxy radical) + CC(=O)Oc1c[c]cnc1 | 426.6 |
| C-O | COc1c[c]cnc1 + CC([O])=O | 415.3 |
| C-H | [CH2]C(=O)Oc1cncc(OC)c1 + [H] (hydrogen atom) | 412.1 |
| C-H | [CH2]Oc1cncc(OC(C)=O)c1 + [H] (hydrogen atom) | 409.8 |
| C-C | COc1cncc(O[C]=O)c1 + [CH3] (methyl radical) | 392.8 |
| C-O | COc1cncc([O])c1 + C[C]=O (acetyl radical) | 312.9 |
| C-O | [CH3] (methyl radical) + CC(=O)Oc1cncc([O])c1 | 276.4 |